## Computed bond lengths and angles (isolated molecules, atoms numbered as in the SMILES, hydrogens last)

### CC(C)(C)CC(=O)OCC1CC1

{"bond": "C1-C2", "length_angstrom": 1.527}
{"bond": "C2-C3", "length_angstrom": 1.527}
{"bond": "C2-C4", "length_angstrom": 1.527}
{"bond": "C2-C5", "length_angstrom": 1.544}
{"bond": "C5-C6", "length_angstrom": 1.503}
{"bond": "C6=O7", "length_angstrom": 1.207}
{"bond": "C6-O8", "length_angstrom": 1.347}
{"bond": "O8-C9", "length_angstrom": 1.442}
{"bond": "C9-C10", "length_angstrom": 1.495}
{"bond": "C10-C11", "length_angstrom": 1.503}
{"bond": "C11-C12", "length_angstrom": 1.502}
{"bond": "C12-C10", "length_angstrom": 1.503}
{"bond": "C1-H13", "length_angstrom": 1.091}
{"bond": "C1-H14", "length_angstrom": 1.091}
{"bond": "C1-H15", "length_angstrom": 1.091}
{"bond": "C3-H16", "length_angstrom": 1.089}
{"bond": "C3-H17", "length_angstrom": 1.091}
{"bond": "C3-H18", "length_angstrom": 1.091}
{"bond": "C4-H19", "length_angstrom": 1.091}
{"bond": "C4-H20", "length_angstrom": 1.091}
{"bond": "C4-H21", "length_angstrom": 1.091}
{"bond": "C5-H22", "length_angstrom": 1.090}
{"bond": "C5-H23", "length_angstrom": 1.089}
{"bond": "C9-H24", "length_angstrom": 1.088}
{"bond": "C9-H25", "length_angstrom": 1.089}
{"bond": "C10-H26", "length_angstrom": 1.081}
{"bond": "C11-H27", "length_angstrom": 1.079}
{"bond": "C11-H28", "length_angstrom": 1.079}
{"bond": "C12-H29", "length_angstrom": 1.080}
{"bond": "C12-H30", "length_angstrom": 1.079}

{"angle": "C1-C2-C3", "value_degrees": 109.3}
{"angle": "C1-C2-C4", "value_degrees": 109.4}
{"angle": "C1-C2-C5", "value_degrees": 107.4}
{"angle": "C3-C2-C4", "value_degrees": 109.7}
{"angle": "C3-C2-C5", "value_degrees": 110.6}
{"angle": "C4-C2-C5", "value_degrees": 110.4}
{"angle": "C2-C5-C6", "value_degrees": 112.7}
{"angle": "C5-C6-O7", "value_degrees": 124.9}
{"angle": "C5-C6-O8", "value_degrees": 111.2}
{"angle": "O7-C6-O8", "value_degrees": 123.9}
{"angle": "C6-O8-C9", "value_degrees": 116.4}
{"angle": "O8-C9-C10", "value_degrees": 110.9}
{"angle": "C9-C10-C11", "value_degrees": 119.3}
{"angle": "C9-C10-C12", "value_degrees": 118.0}

### CC(C)(C)CC(=O)OCCCl

{"bond": "C1-C2", "length_angstrom": 1.527}
{"bond": "C2-C3", "length_angstrom": 1.526}
{"bond": "C2-C4", "length_angstrom": 1.526}
{"bond": "C2-C5", "length_angstrom": 1.543}
{"bond": "C5-C6", "length_angstrom": 1.502}
{"bond": "C6=O7", "length_angstrom": 1.206}
{"bond": "C6-O8", "length_angstrom": 1.350}
{"bond": "O8-C9", "length_angstrom": 1.429}
{"bond": "C9-C10", "length_angstrom": 1.508}
{"bond": "C10-Cl11", "length_angstrom": 1.784}
{"bond": "C1-H12", "length_angstrom": 1.091}
{"bond": "C1-H13", "length_angstrom": 1.091}
{"bond": "C1-H14", "length_angstrom": 1.090}
{"bond": "C3-H15", "length_angstrom": 1.089}
{"bond": "C3-H16", "length_angstrom": 1.091}
{"bond": "C3-H17", "length_angstrom": 1.091}
{"bond": "C4-H18", "length_angstrom": 1.091}
{"bond": "C4-H19", "length_angstrom": 1.091}
{"bond": "C4-H20", "length_angstrom": 1.090}
{"bond": "C5-H21", "length_angstrom": 1.089}
{"bond": "C5-H22", "length_angstrom": 1.090}
{"bond": "C9-H23", "length_angstrom": 1.090}
{"bond": "C9-H24", "length_angstrom": 1.086}
{"bond": "C10-H25", "length_angstrom": 1.085}
{"bond": "C10-H26", "length_angstrom": 1.087}

{"angle": "C1-C2-C3", "value_degrees": 109.3}
{"angle": "C1-C2-C4", "value_degrees": 109.4}
{"angle": "C1-C2-C5", "value_degrees": 107.1}
{"angle": "C3-C2-C4", "value_degrees": 109.9}
{"angle": "C3-C2-C5", "value_degrees": 110.8}
{"angle": "C4-C2-C5", "value_degrees": 110.4}
{"angle": "C2-C5-C6", "value_degrees": 113.6}
{"angle": "C5-C6-O7", "value_degrees": 125.4}
{"angle": "C5-C6-O8", "value_degrees": 111.7}
{"angle": "O7-C6-O8", "value_degrees": 122.9}
{"angle": "C6-O8-C9", "value_degrees": 115.3}
{"angle": "O8-C9-C10", "value_degrees": 112.5}
{"angle": "C9-C10-Cl11", "value_degrees": 111.6}

### CC(C)(C)CC(=O)OCCl

{"bond": "C1-C2", "length_angstrom": 1.527}
{"bond": "C2-C3", "length_angstrom": 1.526}
{"bond": "C2-C4", "length_angstrom": 1.526}
{"bond": "C2-C5", "length_angstrom": 1.545}
{"bond": "C5-C6", "length_angstrom": 1.499}
{"bond": "C6=O7", "length_angstrom": 1.200}
{"bond": "C6-O8", "length_angstrom": 1.369}
{"bond": "O8-C9", "length_angstrom": 1.401}
{"bond": "C9-Cl10", "length_angstrom": 1.781}
{"bond": "C1-H11", "length_angstrom": 1.090}
{"bond": "C1-H12", "length_angstrom": 1.091}
{"bond": "C1-H13", "length_angstrom": 1.090}
{"bond": "C3-H14", "length_angstrom": 1.091}
{"bond": "C3-H15", "length_angstrom": 1.090}
{"bond": "C3-H16", "length_angstrom": 1.091}
{"bond": "C4-H17", "length_angstrom": 1.089}
{"bond": "C4-H18", "length_angstrom": 1.091}
{"bond": "C4-H19", "length_angstrom": 1.091}
{"bond": "C5-H20", "length_angstrom": 1.089}
{"bond": "C5-H21", "length_angstrom": 1.090}
{"bond": "C9-H22", "length_angstrom": 1.083}
{"bond": "C9-H23", "length_angstrom": 1.082}

{"angle": "C1-C2-C3", "value_degrees": 109.4}
{"angle": "C1-C2-C4", "value_degrees": 109.8}
{"angle": "C1-C2-C5", "value_degrees": 110.5}
{"angle": "C3-C2-C4", "value_degrees": 109.5}
{"angle": "C3-C2-C5", "value_degrees": 107.2}
{"angle": "C4-C2-C5", "value_degrees": 110.5}
{"angle": "C2-C5-C6", "value_degrees": 112.9}
{"angle": "C5-C6-O7", "value_degrees": 126.4}
{"angle": "C5-C6-O8", "value_degrees": 111.0}
{"angle": "O7-C6-O8", "value_degrees": 122.6}
{"angle": "C6-O8-C9", "value_degrees": 115.4}
{"angle": "O8-C9-Cl10", "value_degrees": 111.1}